**Effects of one substituent (calculated, gas phase, 298.15 K, machine-learned potential, ±2 kJ/mol)**

Bond dissociation enthalpy

substituent	molecule	product	bond dissociation enthalpy (kJ/mol)
dimethylphosphoryl	C#CCc1cccc(P(C)(C)=O)c1	C#CCc1[c]ccc(P(C)(C)=O)c1 + [H]	470.6
peroxycarboxy	C#CCc1cccc(C(=O)OO)c1	C#CCc1[c]ccc(C(=O)OO)c1 + [H]	472.1
2-hydroxyethyl	C#CCc1cccc(CCO)c1	C#CCc1[c]ccc(CCO)c1 + [H]	472.3
difluoromethyl	C#CCc1cccc(C(F)F)c1	C#CCc1[c]ccc(C(F)F)c1 + [H]	473.8
methylsulfonyloxy	C#CCc1cccc(OS(C)(=O)=O)c1	C#CCc1[c]ccc(OS(C)(=O)=O)c1 + [H]	474.4
dimethoxyphosphoryloxy	C#CCc1cccc(OP(=O)(OC)OC)c1	C#CCc1[c]ccc(OP(=O)(OC)OC)c1 + [H]	474.6
diazomethyl	C#CCc1cccc(C=[N+]=[N-])c1	C#CCc1[c]ccc(C=[N+]=[N-])c1 + [H]	475.4

substituent	molecule	product	bond dissociation enthalpy (kJ/mol)
dimethylamino	CN(C)c1ccnc(F)c1	CN(C)c1c[c]nc(F)c1 + [H]	453.8
aminomethyl	NCc1ccnc(F)c1	NCc1c[c]nc(F)c1 + [H]	454.2
amino	Nc1ccnc(F)c1	Nc1c[c]nc(F)c1 + [H]	454.5
cyclopropyl	Fc1cc(C2CC2)ccn1	Fc1cc(C2CC2)c[c]n1 + [H]	454.6
hydroxymethyl	OCc1ccnc(F)c1	OCc1c[c]nc(F)c1 + [H]	454.8
tert-butyl	CC(C)(C)c1ccnc(F)c1	CC(C)(C)c1c[c]nc(F)c1 + [H]	454.9
mercapto	Fc1cc(S)ccn1	Fc1cc(S)c[c]n1 + [H]	455.0
H	Fc1ccccn1 (2-fluoropyridine)	Fc1ccc[c]n1 + [H]	455.0
hydroxy	Oc1ccnc(F)c1	Oc1c[c]nc(F)c1 + [H]	455.1
methoxy	COc1ccnc(F)c1	COc1c[c]nc(F)c1 + [H]	455.3
methylthio	CSc1ccnc(F)c1	CSc1c[c]nc(F)c1 + [H]	455.3
phenyl	Fc1cc(-c2ccccc2)ccn1	Fc1cc(-c2ccccc2)c[c]n1 + [H]	455.3
bromo	Fc1cc(Br)ccn1	Fc1cc(Br)c[c]n1 + [H]	455.6
carbamoyl	NC(=O)c1ccnc(F)c1	NC(=O)c1c[c]nc(F)c1 + [H]	456.1
acetyl	CC(=O)c1ccnc(F)c1	CC(=O)c1c[c]nc(F)c1 + [H]	456.3
acetoxy	CC(=O)Oc1ccnc(F)c1	CC(=O)Oc1c[c]nc(F)c1 + [H]	456.6
fluoro	Fc1ccnc(F)c1	Fc1c[c]nc(F)c1 + [H]	456.8
methoxycarbonyl	COC(=O)c1ccnc(F)c1	COC(=O)c1c[c]nc(F)c1 + [H]	457.1
methylsulfonyl	CS(=O)(=O)c1ccnc(F)c1	CS(=O)(=O)c1c[c]nc(F)c1 + [H]	457.4
cyano	N#Cc1ccnc(F)c1	N#Cc1c[c]nc(F)c1 + [H]	458.4

Proton affinity

substituent	molecule	product	proton affinity (kJ/mol)
H	CC(=O)C[SiH3]	CC(=[OH+])C[SiH3]	840.7
phenyl	O=C(C[SiH3])Cc1ccccc1	[OH+]=C(C[SiH3])Cc1ccccc1	874.1
hydroxymethyl	O=C(C[SiH3])CCO	OCCC(=[OH+])C[SiH3]	880.7
4-methylphenyl	Cc1ccc(CC(=O)C[SiH3])cc1	Cc1ccc(CC(=[OH+])C[SiH3])cc1	881.0
4-methoxyphenyl	COc1ccc(CC(=O)C[SiH3])cc1	COc1ccc(CC(=[OH+])C[SiH3])cc1	884.1
methoxymethyl	COCCC(=O)C[SiH3]	COCCC(=[OH+])C[SiH3]	898.5